**Conformers (calculated, gas phase, atoms numbered as in the SMILES, hydrogens last, machine-learned potential, ±0.4 kJ/mol)**

OC(O)(CCc1ccccc1)C1CC1:

conformer: shape, ΔE (kJ/mol)
1: H15-O1-C2-O3 -65°; O1-C2-O3-H16 -65°; O1-C2-C4-C5 47°; C2-C4-C5-C6 63°; C4-C5-C6-C7 -106°, 0.0
2: H15-O1-C2-O3 -67°; O1-C2-O3-H16 -58°; O1-C2-C4-C5 -61°; C2-C4-C5-C6 177°; C4-C5-C6-C7 -83°, 4.6
3: H15-O1-C2-O3 -46°; O1-C2-O3-H16 -68°; O1-C2-C4-C5 47°; C2-C4-C5-C6 61°; C4-C5-C6-C7 -108°, 5.8
4: H15-O1-C2-O3 -69°; O1-C2-O3-H16 -58°; O1-C2-C4-C5 -60°; C2-C4-C5-C6 -76°; C4-C5-C6-C7 -55°, 6.9
5: H15-O1-C2-O3 -66°; O1-C2-O3-H16 -70°; O1-C2-C4-C5 172°; C2-C4-C5-C6 -76°; C4-C5-C6-C7 -60°, 7.8

OC(O)(CCc1ccccc1)[C@H]1CO1:

1: H15-O1-C2-O3 62°; O1-C2-O3-H16 70°; O1-C2-C4-C5 75°; C2-C4-C5-C6 -63°; C4-C5-C6-C7 106°; hydrogen bond O3-H···O14 2.17 Å, 0.0
2: H15-O1-C2-O3 47°; O1-C2-O3-H16 79°; O1-C2-C4-C5 -57°; C2-C4-C5-C6 -73°; C4-C5-C6-C7 -59°; hydrogen bond O3-H···O14 2.06 Å, 2.6
3: H15-O1-C2-O3 74°; O1-C2-O3-H16 48°; O1-C2-C4-C5 -62°; C2-C4-C5-C6 177°; C4-C5-C6-C7 -90°; hydrogen bond O1-H···O14 2.14 Å, 3.1
4: H15-O1-C2-O3 54°; O1-C2-O3-H16 70°; O1-C2-C4-C5 177°; C2-C4-C5-C6 74°; C4-C5-C6-C7 -135°; hydrogen bond O3-H···O14 2.19 Å, 4.2
5: H15-O1-C2-O3 67°; O1-C2-O3-H16 -76°; O1-C2-C4-C5 51°; C2-C4-C5-C6 67°; C4-C5-C6-C7 -125°, 4.6

OC(O)(CCc1ccccc1)c1ccncc1:

1: H18-O1-C2-O3 67°; O1-C2-O3-H19 57°; O1-C2-C4-C5 73°; C2-C4-C5-C6 -62°; C4-C5-C6-C7 -72°, 0.0
2: H18-O1-C2-O3 64°; O1-C2-O3-H19 57°; O1-C2-C4-C5 180°; C2-C4-C5-C6 -177°; C4-C5-C6-C7 -89°, 3.9
3: H18-O1-C2-O3 55°; O1-C2-O3-H19 68°; O1-C2-C4-C5 -45°; C2-C4-C5-C6 -62°; C4-C5-C6-C7 -55°, 4.9
4: H18-O1-C2-O3 77°; O1-C2-O3-H19 56°; O1-C2-C4-C5 -59°; C2-C4-C5-C6 71°; C4-C5-C6-C7 -120°, 5.2
5: H18-O1-C2-O3 61°; O1-C2-O3-H19 58°; O1-C2-C4-C5 -62°; C2-C4-C5-C6 175°; C4-C5-C6-C7 -91°, 5.7

OC(O)(CCl)C(F)F:

1: H9-O1-C2-O3 68°; O1-C2-O3-H10 57°; O1-C2-C4-Cl5 53°; O1-C2-C6-F7 -73°, 0.0
2: H9-O1-C2-O3 -78°; O1-C2-O3-H10 78°; O1-C2-C4-Cl5 -63°; O1-C2-C6-F7 -61°, 3.4
3: H9-O1-C2-O3 -73°; O1-C2-O3-H10 -49°; O1-C2-C4-Cl5 -55°; O1-C2-C6-F7 -60°, 4.8
4: H9-O1-C2-O3 -47°; O1-C2-O3-H10 -65°; O1-C2-C4-Cl5 176°; O1-C2-C6-F7 64°, 9.3
5: H9-O1-C2-O3 -164°; O1-C2-O3-H10 40°; O1-C2-C4-Cl5 49°; O1-C2-C6-F7 -176°, 10.9

13
OC(O)(CCl)C(F)F conformer 1, 0.0 kJ/mol
O 0.979 -0.022 1.236
C 0.156 0.213 0.136
O 0.136 1.551 -0.243
C -1.286 -0.207 0.381
Cl -1.900 0.538 1.873
C 0.760 -0.658 -0.969
F 1.919 -0.097 -1.384
F -0.076 -0.699 -2.032
H 0.567 0.404 1.996
H 1.044 1.812 -0.429
H -1.349 -1.283 0.508
H -1.914 0.118 -0.440
H 0.963 -1.672 -0.633

13
OC(O)(CCl)C(F)F conformer 2, 3.4 kJ/mol
O 1.248 -0.599 0.822
C 0.029 -0.267 0.232
O -1.067 -0.737 0.955
C -0.077 1.228 -0.043
Cl -0.028 2.103 1.515
C -0.000 -1.050 -1.079
F 1.025 -0.659 -1.868
F -1.145 -0.783 -1.746
H 1.404 0.004 1.555
H -1.203 -0.157 1.711
H 0.763 1.571 -0.637
H -1.019 1.466 -0.522
H 0.072 -2.119 -0.894

13
OC(O)(CCl)C(F)F conformer 3, 4.8 kJ/mol
O -1.225 -0.770 0.582
C -0.283 0.078 0.021
O -0.833 1.303 -0.373
C 0.875 0.382 0.959
Cl 0.271 1.023 2.502
C 0.257 -0.624 -1.227
F 0.824 -1.808 -0.912
F -0.767 -0.864 -2.078
H -1.440 -0.420 1.454
H -1.624 1.103 -0.885
H 1.423 -0.529 1.175
H 1.528 1.132 0.523
H 0.993 -0.005 -1.740

13
OC(O)(CCl)C(F)F conformer 4, 9.3 kJ/mol
O -0.946 1.086 0.725
C -0.310 0.020 0.079
O -1.143 -1.089 -0.041
C 0.095 0.463 -1.317
Cl 1.025 -0.765 -2.202
C 0.900 -0.344 0.939
F 0.456 -0.779 2.146
F 1.676 0.739 1.144
H -1.814 1.182 0.324
H -1.331 -1.409 0.848
H -0.806 0.668 -1.888
H 0.704 1.358 -1.242
H 1.495 -1.132 0.485

OC(O)(CCl)Cc1ccc(C(F)(F)F)cc1:

1: H17-O1-C2-O3 -57°; O1-C2-O3-H18 -64°; O1-C2-C4-Cl5 69°; O1-C2-C6-C7 -55°; C2-C6-C7-C8 -82°, 0.0
2: H17-O1-C2-O3 -71°; O1-C2-O3-H18 -47°; O1-C2-C4-Cl5 -52°; O1-C2-C6-C7 -66°; C2-C6-C7-C8 -108°, 3.2
3: H17-O1-C2-O3 -74°; O1-C2-O3-H18 -41°; O1-C2-C4-Cl5 -64°; O1-C2-C6-C7 -51°; C2-C6-C7-C8 -83°, 4.2
4: H17-O1-C2-O3 -66°; O1-C2-O3-H18 -53°; O1-C2-C4-Cl5 179°; O1-C2-C6-C7 -55°; C2-C6-C7-C8 95°, 5.0
5: H17-O1-C2-O3 -51°; O1-C2-O3-H18 -67°; O1-C2-C4-Cl5 177°; O1-C2-C6-C7 -64°; C2-C6-C7-C8 -101°, 6.5

OC(O)(CCl)Cc1ccc(F)cc1:

1: H14-O1-C2-O3 61°; O1-C2-O3-H15 63°; O1-C2-C4-Cl5 -69°; O1-C2-C6-C7 54°; C2-C6-C7-C8 81°, 0.0
2: H14-O1-C2-O3 -77°; O1-C2-O3-H15 69°; O1-C2-C4-Cl5 -62°; O1-C2-C6-C7 -68°; C2-C6-C7-C8 73°, 3.0
3: H14-O1-C2-O3 -40°; O1-C2-O3-H15 -76°; O1-C2-C4-Cl5 178°; O1-C2-C6-C7 71°; C2-C6-C7-C8 -81°, 4.0
4: H14-O1-C2-O3 -69°; O1-C2-O3-H15 -42°; O1-C2-C4-Cl5 -51°; O1-C2-C6-C7 -171°; C2-C6-C7-C8 107°, 5.4
5: H14-O1-C2-O3 -71°; O1-C2-O3-H15 71°; O1-C2-C4-Cl5 -62°; O1-C2-C6-C7 61°; C2-C6-C7-C8 -89°, 7.8